**Reaction enthalpies from bond strengths, calculated (isolated molecules, 298.15 K, bond dissociation enthalpies in kcal/mol, from a machine-learned potential, ±0.5 kcal/mol)**

CC(Br)CCBr + Br (hydrogen bromide) → CC(Br)CBr + CBr (bromomethane)
Broken: C-C in CC(Br)CCBr 88.4, Br-H in Br (hydrogen bromide) 87.2
Formed: C-Br in CC(Br)CBr 68.8, C-H in CBr (bromomethane) 100.6
ΔH = 175.6 - 169.4 = 6.2 kcal/mol

CC(=C=O)S(C)(=O)=O + Cl (hydrogen chloride) → CCl (chloromethane) + CS(=O)(=O)C=C=O
Broken: C-C in CC(=C=O)S(C)(=O)=O 95.6, Cl-H in Cl (hydrogen chloride) 103.0
Formed: C-Cl in CCl (chloromethane) 83.6, C-H in CS(=O)(=O)C=C=O 105.9
ΔH = 198.6 - 189.5 = 9.1 kcal/mol